Calculated conformers (gas phase, atoms numbered as in the SMILES, hydrogens last, ±0.4 kJ/mol)

**C=C(F)[C@@H]([C@@H](Cl)c1ccc(/C=N/O)cn1)S(=O)(=O)C1CNCNC1**

conformer	shape	relative energy (kJ/mol)
1	C1-C2-C4-C5 -46°; C2-C4-C5-Cl6 -173°; C4-C5-C7-C8 141°; C9-C10-C11-N12 179°; C11-N12-O13-H32 180°; S16 on C19 axial	0.00
2	C1-C2-C4-C5 130°; C2-C4-C5-Cl6 -174°; C4-C5-C7-C8 136°; C9-C10-C11-N12 2°; C11-N12-O13-H32 -179°; S16 on C19 axial; hydrogen bond N21-H···O18 2.27 Å	4.26
3	C1-C2-C4-C5 102°; C2-C4-C5-Cl6 -73°; C4-C5-C7-C8 -69°; C9-C10-C11-N12 0°; C11-N12-O13-H32 -180°; S16 on C19 axial	4.71
4	C1-C2-C4-C5 105°; C2-C4-C5-Cl6 -82°; C4-C5-C7-C8 110°; C9-C10-C11-N12 179°; C11-N12-O13-H32 180°; S16 on C19 axial	7.79
5	C1-C2-C4-C5 121°; C2-C4-C5-Cl6 -171°; C4-C5-C7-C8 -69°; C9-C10-C11-N12 -179°; C11-N12-O13-H32 -179°; S16 on C19 axial; hydrogen bond N21-H···O17 2.27 Å	7.92

**C=C(F)[C@@H]([C@H](Cl)c1ccc(/C=N\O)cn1)S(=O)(=O)C1CNCNC1**

conformer	shape	relative energy (kJ/mol)
1	C1-C2-C4-C5 -81°; C2-C4-C5-Cl6 62°; C4-C5-C7-C8 110°; C9-C10-C11-N12 175°; C11-N12-O13-H32 -179°; S16 on C19 equatorial	0.00
2	C1-C2-C4-C5 124°; C2-C4-C5-Cl6 70°; C4-C5-C7-C8 116°; C9-C10-C11-N12 -175°; C11-N12-O13-H32 179°; S16 on C19 equatorial	6.26
3	C1-C2-C4-C5 -41°; C2-C4-C5-Cl6 -57°; C4-C5-C7-C8 59°; C9-C10-C11-N12 177°; C11-N12-O13-H32 -180°; S16 on C19 equatorial	10.97
4	C1-C2-C4-C5 -84°; C2-C4-C5-Cl6 -152°; C4-C5-C7-C8 89°; C9-C10-C11-N12 -178°; C11-N12-O13-H32 180°; S16 on C19 equatorial	18.11
5	C1-C2-C4-C5 134°; C2-C4-C5-Cl6 70°; C4-C5-C7-C8 105°; C9-C10-C11-N12 180°; C11-N12-O13-H32 -180°; S16 on C19 equatorial	18.54

**C=C(F)[C@@]1(S(N)(=O)=O)CC[C@@H](C(=O)OC)CCN1C(C)C**

conformer	shape	relative energy (kJ/mol)
1	C1-C2-C4-S5 154°; C2-C4-S5-N6 -45°; C4-S5-N6-H24 -132°; C10-C11-C12-O13 99°; C11-C12-O14-C15 177°	0.00
2	C1-C2-C4-S5 147°; C2-C4-S5-N6 -170°; C4-S5-N6-H24 99°; C10-C11-C12-O13 101°; C11-C12-O14-C15 177°	4.47
3	C1-C2-C4-S5 -34°; C2-C4-S5-N6 -53°; C4-S5-N6-H24 108°; C10-C11-C12-O13 -135°; C11-C12-O14-C15 178°	6.49
4	C1-C2-C4-S5 7°; C2-C4-S5-N6 67°; C4-S5-N6-H24 70°; C10-C11-C12-O13 0°; C11-C12-O14-C15 180°	14.54
5	C1-C2-C4-S5 -133°; C2-C4-S5-N6 -72°; C4-S5-N6-H24 96°; C10-C11-C12-O13 93°; C11-C12-O14-C15 177°	14.86

**C=C(F)[C@@]12[C@@H](CCN1CCO)NC[C@@]2(O)/C=N/O**

conformer	shape	relative energy (kJ/mol)
1	C1-C2-C4-C5 136°; C7-N8-C9-C10 -80°; N8-C9-C10-O11 -70°; C9-C10-O11-H30 -71°; C13-C14-O15-H34 121°; hydrogen bond O15-H···N17 2.06 Å	0.00
2	C1-C2-C4-C5 -27°; C7-N8-C9-C10 -79°; N8-C9-C10-O11 72°; C9-C10-O11-H30 177°; C13-C14-O15-H34 147°; hydrogen bond O15-H···N17 2.14 Å	0.25
3	C1-C2-C4-C5 137°; C7-N8-C9-C10 -75°; N8-C9-C10-O11 -179°; C9-C10-O11-H30 65°; C13-C14-O15-H34 118°; hydrogen bond O15-H···N17 2.05 Å	3.87
4	C1-C2-C4-C5 -30°; C7-N8-C9-C10 -78°; N8-C9-C10-O11 180°; C9-C10-O11-H30 -66°; C13-C14-O15-H34 -175°	8.71
5	C1-C2-C4-C5 143°; C7-N8-C9-C10 68°; N8-C9-C10-O11 55°; C9-C10-O11-H30 -39°; C13-C14-O15-H34 144°; hydrogen bond O11-H···N8 2.29 Å; hydrogen bond O15-H···N17 2.11 Å	9.88